# Calculated enthalpies of isomers (isolated molecules, 298.15 K)

## C11H11NO2 (±0.6 kcal/mol)

isomer                             relative enthalpy (kcal/mol)
CCCOC(=O)c1cccc(C#N)c1             0.0
CC(=O)[C@@H]1C(=O)N[C@H]1c1ccccc1  8.0
CCC(=O)[C@@H](O)c1ccc(C#N)cc1      9.0
O=C/C=N/C(=O)CCc1ccccc1            21.5
N#Cc1ccc(/C=C/OCCO)cc1             32.1
C=C[C@@H](O/C=C\CC#N)c1ccco1       64.6

## C12H16N2 (±0.6 kcal/mol)

isomer                       relative enthalpy (kcal/mol)
CC(C)(C)c1cc2cccc(N)c2[nH]1  0.0
CC(C)c1cc2cccc(CN)c2[nH]1    2.8
CC(C)(C)c1cccc2cc(N)[nH]c12  3.4
CC(C)(C)c1ccc2c(N)c[nH]c2c1  6.8
CCc1cccc2cc(N(C)C)[nH]c12    15.3
CCc1cc2cccc(N(C)C)c2[nH]1    15.9
CCc1c[nH]c2cc(N(C)C)ccc12    18.5
CCc1ccc2c(N(C)C)c[nH]c2c1    19.8

## C11H22N2OS (±0.2 kcal/mol)

isomer                                 relative enthalpy (kcal/mol)
O[C@@]1(S)CC[C@@H](CN[C@H]2CCCNC2)C1   0.0
O[C@@]1(S)CC[C@@H](CN[C@@H]2CCCNC2)C1  0.0
O[C@@]1(S)CC[C@H](CN[C@H]2CCCNC2)C1    0.9
O[C@@]1(S)CC[C@H](CN[C@@H]2CCCNC2)C1   2.6

## C4H9N3 (±0.3 kcal/mol)

isomer                  relative enthalpy (kcal/mol)
C[C@@](N)(C#N)CN        0.0
CCC(N)(N)C#N            0.1
N#CC[C@@H](N)CN         1.9
N#C[C@@H](N)CCN         4.5
N#CC(CN)CN              4.6
N/C=C\C=N\CN            12.7
NCC1=NNCC1              22.4
NC[C@@H]1CCN=N1         24.1
CC[C@@H](C)N=[N+]=[N-]  32.1
CC(C)CN=[N+]=[N-]       33.9
CN(C)CC=[N+]=[N-]       48.5
C=C(NN)N1CC1            59.9

## C9H7NO (±0.5 kcal/mol)

isomer                     relative enthalpy (kcal/mol)
N#Cc1cccc([C@@H]2CO2)c1    0.0
N#C/C=C\C=C\c1ccco1        5.6
C#C[C@@H]1O[C@H]1c1ccncc1  40.7

## C8H11NO (±0.5 kcal/mol)

isomer                     relative enthalpy (kcal/mol)
N#CC[C@@H]1CC[C@H](C=O)C1  0.0
C=C[C@@H](C#N)CCC(C)=O     8.7
C=CC[C@@H](C=O)CCC#N       15.8
C=Cc1ccc(N(C)C)o1          24.4
C=CC=C=CCNC(C)=O           30.9
C#CC/C=C/C(=O)CCN          46.9
C#CCCC(=O)/C=C/CN          47.5
C=CCC/C(C#CC)=N/O          76.6

## C8H13NO2 (±0.2 kcal/mol)

isomer                relative enthalpy (kcal/mol)
C=C/C=C(\COC)C(=O)CN  0.0
C=C/C=C(/COC)C(=O)CN  0.7

## C6H10N3OP (±0.5 kcal/mol)

isomer                     relative enthalpy (kcal/mol)
CP(C)c1c[nH]c(=O)nc1N      0.0
CP(C)c1cc(C(N)=O)[nH]n1    13.3
CC(=O)C[P@@](C)c1ncn[nH]1  22.3
CC(=O)c1n[nH]c(P(C)C)n1    22.9
CC(=O)c1n[nH]nc1P(C)C      35.0
COc1nncnc1P(C)C            52.2
CP(C)c1nccc(NO)n1          52.5
C[P@@](CCO)c1cncnn1        56.0
C[P@@](CNO)c1cncnc1        67.2